Calculated bond dissociation enthalpies (gas phase, 298.15 K, machine-learned potential, ±1.8 kJ/mol)

**OB(O)c1cscn1**

bond	radicals formed	bond dissociation enthalpy (kJ/mol)
C-H	OB(O)c1cs[c]n1 + [H]	467
C-H	OB(O)c1[c]scn1 + [H]	498
O-H	[O]B(O)c1cscn1 + [H]	501
C-B	O[B]O + [c]1cscn1	519
B-O	[OH] + O[B]c1cscn1	640

**Cc1cc(C(F)F)no1**

bond	radicals formed	bond dissociation enthalpy (kJ/mol)
C-H	[CH2]c1cc(C(F)F)no1 + [H]	380
C-H	Cc1cc([C](F)F)no1 + [H]	411
C-C	Cc1c[c]no1 + F[CH]F	457
C-F	Cc1cc([CH]F)no1 + [F]	461
C-C	[CH3] + FC(F)c1c[c]on1	476
C-H	Cc1[c]c(C(F)F)no1 + [H]	512

**OCC=CF**

bond	radicals formed	bond dissociation enthalpy (kJ/mol)
C-O	[OH] + [CH2]C=CF	330
C-H	O[CH]C=CF + [H]	331
C-C	[CH2]O + [CH]=CF	422
O-H	[O]CC=CF + [H]	443
C-H	OC[C]=CF + [H]	472
C-H	OCC=[C]F + [H]	472
C-F	[CH]=CCO + [F]	518

**CC(C)C1=CC1**

bond	radicals formed	bond dissociation enthalpy (kJ/mol)
C-C	[CH3] + C[CH]C1=CC1	306
C-H	C[C](C)C1=CC1 + [H]	339
C-H	CC(C)C1=C[CH]1 + [H]	415
C-C	C[CH]C + [C]1=CC1	419
C-H	[CH2]C(C)C1=CC1 + [H]	428
C-H	CC(C)C1=[C]C1 + [H]	453

**CPN(C)C**

bond	radicals formed	bond dissociation enthalpy (kJ/mol)
C-P	[CH3] + CN(C)[PH]	281
N-P	C[PH] + C[N]C	291
C-N	C[N]PC + [CH3]	308
P-H	C[P]N(C)C + [H]	317
C-H	[CH2]N(C)PC + [H]	383
C-H	[CH2]PN(C)C + [H]	408

**O=C(O)C1CC1C(F)F**

bond	radicals formed	bond dissociation enthalpy (kJ/mol)
C-H	O=C(O)C1CC1[C](F)F + [H]	419
C-C	O=[C]O + FC(F)C1[CH]C1	434
C-C	O=C(O)C1[CH]C1 + F[CH]F	437
C-H	O=C(O)[C]1CC1C(F)F + [H]	457
C-H	O=C(O)C1C[C]1C(F)F + [H]	460
C-O	O=[C]C1CC1C(F)F + [OH]	461
O-H	[O]C(=O)C1CC1C(F)F + [H]	462
C-H	O=C(O)C1[CH]C1C(F)F + [H]	464
C-F	O=C(O)C1CC1[CH]F + [F]	495

**COCCCC#N**

bond	radicals formed	bond dissociation enthalpy (kJ/mol)
C-O	[CH3] + N#CCCC[O]	354
C-C	[CH2]COC + [CH2]C#N	356
C-O	C[O] + [CH2]CCC#N	365
C-C	[CH2]OC + [CH2]CC#N	372
C-H	COCC[CH]C#N + [H]	392
C-H	CO[CH]CCC#N + [H]	399
C-H	[CH2]OCCCC#N + [H]	405
C-H	COC[CH]CC#N + [H]	426
C-C	[CH2]CCOC + [C]#N	512

**COC(C)C**

bond	radicals formed	bond dissociation enthalpy (kJ/mol)
C-O	[CH3] + CC(C)[O]	351
C-C	C[CH]OC + [CH3]	359
C-O	C[O] + C[CH]C	360
C-H	CO[C](C)C + [H]	397
C-H	[CH2]OC(C)C + [H]	399
C-H	[CH2]C(C)OC + [H]	430